## Isomers of C9H10N2O3, calculated (isolated molecules, 298.15 K, from a machine-learned potential, ±0.2 kcal/mol)

isomer                                  ΔH relative to the lowest isomer listed (kcal/mol)
CO[N@@]1C[C@H]1c1ccc([N+](=O)[O-])cc1   2.0
CO[N@@]1C[C@@H]1c1ccc([N+](=O)[O-])cc1  0.0